# Electron affinities of radicals, computed (gas phase, 298.15 K, ±2 kJ/mol)

{"radical": "N#CCS(=O)(=O)N[CH]C(N)=O", "anion": "N#CCS(=O)(=O)N[CH-]C(N)=O", "electron_affinity_kj_per_mol": 233.9}
{"radical": "N#CCS(=O)(=O)N[CH]C=O", "anion": "N#CCS(=O)(=O)N[CH-]C=O", "electron_affinity_kj_per_mol": 268.2}
{"radical": "N#C[CH]S(=O)(=O)NCC1CC1", "anion": "N#C[CH-]S(=O)(=O)NCC1CC1", "electron_affinity_kj_per_mol": 290.4}
{"radical": "N#C[CH]S(=O)(=O)NCCc1ccccc1", "anion": "N#C[CH-]S(=O)(=O)NCCc1ccccc1", "electron_affinity_kj_per_mol": 302.6}
{"radical": "N#C[CH]S(=O)(=O)NCF", "anion": "N#C[CH-]S(=O)(=O)NCF", "electron_affinity_kj_per_mol": 310.2}
{"radical": "N#C[CH]S(=O)(=O)NCC=O", "anion": "N#C[CH-]S(=O)(=O)NCC=O", "electron_affinity_kj_per_mol": 312.4}
{"radical": "N#C[CH]S(=O)(=O)NCCl", "anion": "N#C[CH-]S(=O)(=O)NCCl", "electron_affinity_kj_per_mol": 317.3}
{"radical": "N#C[CH]S(=O)(=O)NCC(N)=O", "anion": "N#C[CH-]S(=O)(=O)NCC(N)=O", "electron_affinity_kj_per_mol": 330.5}
{"radical": "N#CCS(=O)(=O)[N]CC1CC1", "anion": "N#CCS(=O)(=O)[N-]CC1CC1", "electron_affinity_kj_per_mol": 344.2}
{"radical": "N#CCS(=O)(=O)[N]CCc1ccccc1", "anion": "N#CCS(=O)(=O)[N-]CCc1ccccc1", "electron_affinity_kj_per_mol": 349.2}
{"radical": "N#CCS(=O)(=O)NCC([NH])=O", "anion": "N#CCS(=O)(=O)NCC([NH-])=O", "electron_affinity_kj_per_mol": 369.1}
{"radical": "N#CCS(=O)(=O)[N]CC=O", "anion": "N#CCS(=O)(=O)[N-]CC=O", "electron_affinity_kj_per_mol": 387.5}
{"radical": "N#CCS(=O)(=O)[N]CC(N)=O", "anion": "N#CCS(=O)(=O)[N-]CC(N)=O", "electron_affinity_kj_per_mol": 388.5}
{"radical": "N#CCS(=O)(=O)[N]CF", "anion": "N#CCS(=O)(=O)[N-]CF", "electron_affinity_kj_per_mol": 400.3}